# Conformers, computed (isolated molecules, atoms numbered as in the SMILES, hydrogens last, from a machine-learned potential, ±0.1 kcal/mol)

## C=C(C)[C@@H]1C(=O)NC(=O)[C@H]1C(C)C

conformer: shape | ΔE (kcal/mol)
1: C1-C2-C4-C5 -127°; C8-C10-C11-C12 -176° | 0.00
2: C1-C2-C4-C5 94°; C8-C10-C11-C12 60° | 0.42
3: C1-C2-C4-C5 -128°; C8-C10-C11-C12 -74° | 0.44
4: C1-C2-C4-C5 9°; C8-C10-C11-C12 51° | 1.09

## CC[C@@](N)(O)c1ccc([N+](=O)[O-])cc1

1: C1-C2-C3-N4 -179°; C2-C3-N4-H20 62°; C2-C3-O5-H22 -176°; C2-C3-C6-C7 82°; C8-C9-N10-O11 -179° | 0.00
2: C1-C2-C3-N4 -175°; C2-C3-N4-H20 -43°; C2-C3-O5-H22 -79°; C2-C3-C6-C7 66°; C8-C9-N10-O11 179° | 0.77
3: C1-C2-C3-N4 -62°; C2-C3-N4-H20 177°; C2-C3-O5-H22 -57°; C2-C3-C6-C7 78°; C8-C9-N10-O11 179° | 0.89
4: C1-C2-C3-N4 -57°; C2-C3-N4-H20 65°; C2-C3-O5-H22 41°; C2-C3-C6-C7 68°; C8-C9-N10-O11 -1° | 1.45
5: C1-C2-C3-N4 65°; C2-C3-N4-H20 -169°; C2-C3-O5-H22 -75°; C2-C3-C6-C7 93°; C8-C9-N10-O11 0° | 1.66

## CN(/C=C/N)CC#N

1: C1-N2-C3-C4 4°; C3-C4-N5-H14 17°; C1-N2-C6-C7 64° | 0.00
2: C1-N2-C3-C4 -136°; C3-C4-N5-H14 -139°; C1-N2-C6-C7 65° | 0.24
3: C1-N2-C3-C4 2°; C3-C4-N5-H14 -138°; C1-N2-C6-C7 63° | 0.52